# Calculated conformers (isolated molecules, atoms numbered as in the SMILES, hydrogens last, ±0.4 kJ/mol)

## C=C[C@H]1CCC[C@H]1C(C)C

{"conformer": "1", "shape": "C1-C2-C3-C4 122°; C6-C7-C8-C9 179°", "relative_energy_kj_per_mol": 0.0}
{"conformer": "2", "shape": "C1-C2-C3-C4 -6°; C6-C7-C8-C9 -59°", "relative_energy_kj_per_mol": 2.7}
{"conformer": "3", "shape": "C1-C2-C3-C4 3°; C6-C7-C8-C9 60°", "relative_energy_kj_per_mol": 10.5}
{"conformer": "4", "shape": "C1-C2-C3-C4 122°; C6-C7-C8-C9 -159°", "relative_energy_kj_per_mol": 12.6}
{"conformer": "5", "shape": "C1-C2-C3-C4 124°; C6-C7-C8-C9 42°", "relative_energy_kj_per_mol": 13.2}

## C=C[C@H]1CCC[C@@H]1C(C)C

{"conformer": "1", "shape": "C1-C2-C3-C4 122°; C6-C7-C8-C9 -65°", "relative_energy_kj_per_mol": 0.0}
{"conformer": "2", "shape": "C1-C2-C3-C4 114°; C6-C7-C8-C9 -76°", "relative_energy_kj_per_mol": 3.7}
{"conformer": "3", "shape": "C1-C2-C3-C4 1°; C6-C7-C8-C9 57°", "relative_energy_kj_per_mol": 4.6}
{"conformer": "4", "shape": "C1-C2-C3-C4 -122°; C6-C7-C8-C9 69°", "relative_energy_kj_per_mol": 5.9}
{"conformer": "5", "shape": "C1-C2-C3-C4 -1°; C6-C7-C8-C9 -164°", "relative_energy_kj_per_mol": 8.4}

## OCCc1cccc(/C=C/c2ccc(F)cc2)c1

{"conformer": "1", "shape": "H19-O1-C2-C3 59°; O1-C2-C3-C4 -63°; C2-C3-C4-C5 -82°; C7-C8-C9-C10 -172°; C9-C10-C11-C12 10°", "relative_energy_kj_per_mol": 0.0}
{"conformer": "2", "shape": "H19-O1-C2-C3 59°; O1-C2-C3-C4 -62°; C2-C3-C4-C5 -82°; C7-C8-C9-C10 -5°; C9-C10-C11-C12 174°", "relative_energy_kj_per_mol": 0.4}
{"conformer": "3", "shape": "H19-O1-C2-C3 -60°; O1-C2-C3-C4 62°; C2-C3-C4-C5 -93°; C7-C8-C9-C10 -165°; C9-C10-C11-C12 11°", "relative_energy_kj_per_mol": 0.6}
{"conformer": "4", "shape": "H19-O1-C2-C3 58°; O1-C2-C3-C4 -62°; C2-C3-C4-C5 97°; C7-C8-C9-C10 -166°; C9-C10-C11-C12 14°", "relative_energy_kj_per_mol": 0.7}
{"conformer": "5", "shape": "H19-O1-C2-C3 180°; O1-C2-C3-C4 180°; C2-C3-C4-C5 -82°; C7-C8-C9-C10 -167°; C9-C10-C11-C12 13°", "relative_energy_kj_per_mol": 5.3}

## O/N=C(/OCC1CCCCCC1)n1ncnn1

{"conformer": "1", "shape": "H18-O1-N2-C3 -180°; N2-C3-O4-C5 -5°; C3-O4-C5-C6 -174°; O4-C5-C6-C7 -169°; N2-C3-N13-N14 111°", "relative_energy_kj_per_mol": 0.0}
{"conformer": "2", "shape": "H18-O1-N2-C3 178°; N2-C3-O4-C5 4°; C3-O4-C5-C6 176°; O4-C5-C6-C7 -67°; N2-C3-N13-N14 65°", "relative_energy_kj_per_mol": 2.4}
{"conformer": "3", "shape": "H18-O1-N2-C3 0°; N2-C3-O4-C5 0°; C3-O4-C5-C6 -179°; O4-C5-C6-C7 69°; N2-C3-N13-N14 0°; hydrogen bond O1-H···N14 1.82 Å", "relative_energy_kj_per_mol": 3.3}
{"conformer": "4", "shape": "H18-O1-N2-C3 -1°; N2-C3-O4-C5 0°; C3-O4-C5-C6 178°; O4-C5-C6-C7 180°; N2-C3-N13-N14 1°; hydrogen bond O1-H···N14 1.82 Å", "relative_energy_kj_per_mol": 8.9}
{"conformer": "5", "shape": "H18-O1-N2-C3 2°; N2-C3-O4-C5 -3°; C3-O4-C5-C6 -177°; O4-C5-C6-C7 -165°; N2-C3-N13-N14 -3°; hydrogen bond O1-H···N14 1.82 Å", "relative_energy_kj_per_mol": 9.9}